**Bond lengths and angles (computed, isolated molecules, atoms numbered as in the SMILES, hydrogens last)**

C[C@@H]1C[C@@H](CF)S[C@H]1OC(F)(F)F

bond     length (Å)
C1-C2    1.523
C2-C3    1.526
C3-C4    1.528
C4-C5    1.511
C5-F6    1.389
C4-S7    1.830
S7-C8    1.799
C8-O9    1.449
O9-C10   1.337
C10-F11  1.319
C10-F12  1.342
C10-F13  1.338
C8-C2    1.525

angle       value (degrees)
C1-C2-C3    112.9
C1-C2-C8    111.2
C3-C2-C8    104.5
C2-C3-C4    107.9
C3-C4-C5    113.1
C3-C4-S7    106.2
C5-C4-S7    109.1
C4-C5-F6    108.8
C4-S7-C8    94.1
S7-C8-O9    109.6
S7-C8-C2    106.6
O9-C8-C2    109.6
C8-O9-C10   115.0
O9-C10-F11  108.5

C[C@@H]1C[C@H](CF)S[C@@H]1OC(F)(F)F

bond     length (Å)
C1-C2    1.519
C2-C3    1.524
C3-C4    1.527
C4-C5    1.511
C5-F6    1.389
C4-S7    1.833
S7-C8    1.803
C8-O9    1.443
O9-C10   1.338
C10-F11  1.341
C10-F12  1.336
C10-F13  1.320
C8-C2    1.524

angle       value (degrees)
C1-C2-C3    114.2
C1-C2-C8    113.7
C3-C2-C8    104.8
C2-C3-C4    107.7
C3-C4-C5    113.4
C3-C4-S7    106.5
C5-C4-S7    108.9
C4-C5-F6    108.9
C4-S7-C8    93.9
S7-C8-O9    112.0
S7-C8-C2    105.9
O9-C8-C2    107.9
C8-O9-C10   115.4
O9-C10-F11  112.2

C[C@@H]1C[C@H](CF)S[C@H]1OC(F)(F)F

bond     length (Å)
C1-C2    1.519
C2-C3    1.519
C3-C4    1.522
C4-C5    1.510
C5-F6    1.389
C4-S7    1.825
S7-C8    1.823
C8-O9    1.434
O9-C10   1.341
C10-F11  1.340
C10-F12  1.319
C10-F13  1.336
C8-C2    1.523

angle       value (degrees)
C1-C2-C3    114.4
C1-C2-C8    111.9
C3-C2-C8    106.2
C2-C3-C4    106.7
C3-C4-C5    113.8
C3-C4-S7    105.1
C5-C4-S7    108.7
C4-C5-F6    108.8
C4-S7-C8    93.8
S7-C8-O9    112.2
S7-C8-C2    107.6
O9-C8-C2    107.4
C8-O9-C10   115.3
O9-C10-F11  112.2

C[C@@H]1C[C@@H](CN)[C@@]2(F)CCOCC[C@H]2C1

bond     length (Å)
C1-C2    1.526
C2-C3    1.529
C3-C4    1.530
C4-C5    1.526
C5-N6    1.464
C4-C7    1.531
C7-F8    1.417
C7-C9    1.522
C9-C10   1.519
C10-O11  1.415
O11-C12  1.417
C12-C13  1.523
C13-C14  1.530
C14-C15  1.529
C15-C2   1.531
C14-C7   1.532

angle      value (degrees)
C1-C2-C3   112.1
C1-C2-C15  112.3
C3-C2-C15  109.8
C2-C3-C4   113.4
C3-C4-C5   111.4
C3-C4-C7   111.2
C5-C4-C7   113.2
C4-C5-N6   109.5
C4-C7-F8   106.6
C4-C7-C9   112.5
C4-C7-C14  109.0
F8-C7-C9   105.6
F8-C7-C14  105.6
C9-C7-C14  116.8

C[C@@H]1C[C@@H](CN)[C@]2(F)CCOCC[C@@H]2C1

bond     length (Å)
C1-C2    1.521
C2-C3    1.523
C3-C4    1.529
C4-C5    1.534
C5-N6    1.462
C4-C7    1.537
C7-F8    1.421
C7-C9    1.528
C9-C10   1.523
C10-O11  1.410
O11-C12  1.418
C12-C13  1.521
C13-C14  1.543
C14-C15  1.533
C15-C2   1.522
C14-C7   1.531

angle      value (degrees)
C1-C2-C3   111.4
C1-C2-C15  111.1
C3-C2-C15  108.5
C2-C3-C4   111.8
C3-C4-C5   111.4
C3-C4-C7   110.2
C5-C4-C7   113.4
C4-C5-N6   110.8
C4-C7-F8   105.7
C4-C7-C9   111.2
C4-C7-C14  112.0
F8-C7-C9   106.8
F8-C7-C14  106.3
C9-C7-C14  114.3

C[C@@H]1C[C@H](CN)[C@@]2(F)CCOCC[C@H]2C1

bond     length (Å)
C1-C2    1.521
C2-C3    1.524
C3-C4    1.528
C4-C5    1.527
C5-N6    1.464
C4-C7    1.534
C7-F8    1.415
C7-C9    1.525
C9-C10   1.524
C10-O11  1.418
O11-C12  1.415
C12-C13  1.525
C13-C14  1.532
C14-C15  1.529
C15-C2   1.523
C14-C7   1.527

angle      value (degrees)
C1-C2-C3   111.3
C1-C2-C15  111.2
C3-C2-C15  109.2
C2-C3-C4   112.4
C3-C4-C5   111.5
C3-C4-C7   110.5
C5-C4-C7   112.3
C4-C5-N6   110.6
C4-C7-F8   106.7
C4-C7-C9   114.3
C4-C7-C14  112.2
F8-C7-C9   104.9
F8-C7-C14  105.8
C9-C7-C14  112.1